Calculated enthalpies of isomers of C6H7NO5S (isolated molecules, 298.15 K, ±0.6 kcal/mol):

isomer: relative enthalpy (kcal/mol)
CS(=O)(=O)c1cc(N)oc1C(=O)O: 0.0
CS(=O)(=O)N(C(=O)O)c1ccco1: 1.6
COC(=O)c1coc(S(C)(=O)=O)n1: 16.9
COC(=O)c1nc(S(C)(=O)=O)co1: 15.0